Calculated proton affinities (isolated molecules, 298.15 K, ±2 kJ/mol)

COCOC(=O)CO

ion formed	atom	proton affinity (kJ/mol)
C[OH+]COC(=O)CO	O	797
COC[OH+]C(=O)CO	O	755

COCOC(=O)CS

ion formed	atom	proton affinity (kJ/mol)
COCOC(=[OH+])CS	O	850
C[OH+]COC(=O)CS	O	817
COCOC(=O)C[SH2+]	S	787

COCOC(=O)CSC

ion formed	atom	proton affinity (kJ/mol)
COCOC(=O)C[SH+]C	S	842
COCOC(=[OH+])CSC	O	840
C[OH+]COC(=O)CSC	O	821
COC[OH+]C(=O)CSC	O	770

COOCC(=O)OCS

ion formed	atom	proton affinity (kJ/mol)
COOCC(=[OH+])OCS	O	845
COOCC(=O)OC[SH2+]	S	783
COOCC(=O)[OH+]CS	O	780

CS(=O)COC(=O)CN

ion formed	atom	proton affinity (kJ/mol)
CS(=O)COC(=O)C[NH3+]	N	945
CS(=O)COC(=[OH+])CN	O	887

CSCC(=O)OCCO

ion formed	atom	proton affinity (kJ/mol)
CSCC(=[OH+])OCCO	O	874
C[SH+]CC(=O)OCCO	S	833
CSCC(=O)[OH+]CCO	O	798

CSCC(=O)OCS

ion formed	atom	proton affinity (kJ/mol)
CSCC(=[OH+])OCS	O	844
C[SH+]CC(=O)OCS	S	834
CSCC(=O)[OH+]CS	O	773

CSCOC(=O)CC#N

ion formed	atom	proton affinity (kJ/mol)
C[SH+]COC(=O)CC#N	S	803
CSCOC(=[OH+])CC#N	O	795
CSCOC(=O)CC#[NH+]	N	784